Conformers of C=C([SiH3])CO/C=C/C#N, computed (gas phase, atoms numbered as in the SMILES, hydrogens last, machine-learned potential, ±0.4 kJ/mol)

{"conformer": "1", "shape": "C1-C2-C4-O5 145°; C2-C4-O5-C6 -74°; C4-O5-C6-C7 1°", "energy_above_the_lowest_kj_per_mol": 0.00}
{"conformer": "2", "shape": "C1-C2-C4-O5 -136°; C2-C4-O5-C6 -178°; C4-O5-C6-C7 -1°", "energy_above_the_lowest_kj_per_mol": 0.43}
{"conformer": "3", "shape": "C1-C2-C4-O5 0°; C2-C4-O5-C6 -180°; C4-O5-C6-C7 0°", "energy_above_the_lowest_kj_per_mol": 1.59}
{"conformer": "4", "shape": "C1-C2-C4-O5 -7°; C2-C4-O5-C6 -80°; C4-O5-C6-C7 5°", "energy_above_the_lowest_kj_per_mol": 2.19}